## Conformers, calculated (isolated molecules, atoms numbered as in the SMILES, hydrogens last, ±0.1 kcal/mol)

### C=C(C)/C=C/C=C\C=C/CF

| conformer | shape | relative energy (kcal/mol) |
| --- | --- | --- |
| 1 | C1-C2-C4-C5 -180°; C4-C5-C6-C7 -180°; C6-C7-C8-C9 178°; C8-C9-C10-F11 133° | 0.00 |
| 2 | C1-C2-C4-C5 180°; C4-C5-C6-C7 -180°; C6-C7-C8-C9 -180°; C8-C9-C10-F11 -1° | 1.15 |
| 3 | C1-C2-C4-C5 -179°; C4-C5-C6-C7 177°; C6-C7-C8-C9 -51°; C8-C9-C10-F11 -134° | 1.38 |
| 4 | C1-C2-C4-C5 -179°; C4-C5-C6-C7 38°; C6-C7-C8-C9 -169°; C8-C9-C10-F11 -122° | 3.11 |
| 5 | C1-C2-C4-C5 33°; C4-C5-C6-C7 180°; C6-C7-C8-C9 177°; C8-C9-C10-F11 135° | 3.15 |

### C[S@@](=O)[C@@H](Cl)CCO

| conformer | shape | relative energy (kcal/mol) |
| --- | --- | --- |
| 1 | C1-S2-C4-Cl5 65°; S2-C4-C6-C7 69°; C4-C6-C7-O8 -84°; C6-C7-O8-H17 71°; hydrogen bond O8-H···O3 1.83 Å | 0.00 |
| 2 | C1-S2-C4-Cl5 -178°; S2-C4-C6-C7 -57°; C4-C6-C7-O8 77°; C6-C7-O8-H17 -78°; hydrogen bond O8-H···O3 1.81 Å | 0.79 |
| 3 | C1-S2-C4-Cl5 83°; S2-C4-C6-C7 -61°; C4-C6-C7-O8 59°; C6-C7-O8-H17 43°; hydrogen bond O8-H···O3 2.24 Å | 1.42 |
| 4 | C1-S2-C4-Cl5 71°; S2-C4-C6-C7 176°; C4-C6-C7-O8 -57°; C6-C7-O8-H17 178° | 1.47 |
| 5 | C1-S2-C4-Cl5 68°; S2-C4-C6-C7 174°; C4-C6-C7-O8 82°; C6-C7-O8-H17 -59° | 2.90 |